## Calculated reaction thermochemistry (isolated molecules, 298.15 K, ±2 to 5 kJ/mol)

reaction: type | reaction enthalpy (kJ/mol)
N#CC1CCN(CO)CC1 + ClCl = N#CC1CCN(CO)C(Cl)C1 + Cl: chlorination of a saturated carbon | -128.2
C=C(C)CC(C)c1nc(N(C)CNC(C)=O)ncc1S(C)(=O)=O + O = CC(=O)NCN(C)c1ncc(S(C)(=O)=O)c(C(C)CC(C)(C)O)n1: addition of water to the C=C bond | -48.0
CS(=O)(=O)COCN + ClCl = CS(=O)(=O)C(Cl)OCN + Cl: chlorination of a saturated carbon | -114.0
O=S(=O)(CS)NCCl + O = O=S(=O)(CS)NCO + Cl: exchange of chlorine for hydroxyl | 7.6